## Conformers (calculated, isolated molecules, atoms numbered as in the SMILES, hydrogens last, machine-learned potential, ±0.1 kcal/mol)

### CS[C@@H]1CCCC[C@H]1c1ccccc1

| conformer | shape | ΔE (kcal/mol) |
| --- | --- | --- |
| 1 | C1-S2-C3-C4 -152°; C7-C8-C9-C10 -125°; S2 on C3 equatorial; C9 on C8 equatorial | 0.00 |
| 2 | C1-S2-C3-C4 -63°; C7-C8-C9-C10 -114°; S2 on C3 equatorial; C9 on C8 equatorial | 0.97 |
| 3 | C1-S2-C3-C4 -75°; C7-C8-C9-C10 -126° | 5.75 |
| 4 | C1-S2-C3-C4 -168°; C7-C8-C9-C10 71° | 6.66 |
| 5 | C1-S2-C3-C4 -62°; C7-C8-C9-C10 -120° | 6.82 |

### C=CCCOCCC#N

| conformer | shape | ΔE (kcal/mol) |
| --- | --- | --- |
| 1 | C1-C2-C3-C4 120°; C2-C3-C4-O5 64°; C3-C4-O5-C6 -178°; C4-O5-C6-C7 -178°; O5-C6-C7-C8 180° | 0.00 |
| 2 | C1-C2-C3-C4 122°; C2-C3-C4-O5 65°; C3-C4-O5-C6 -175°; C4-O5-C6-C7 177°; O5-C6-C7-C8 -64° | 0.26 |
| 3 | C1-C2-C3-C4 0°; C2-C3-C4-O5 -180°; C3-C4-O5-C6 -179°; C4-O5-C6-C7 -180°; O5-C6-C7-C8 180° | 0.56 |
| 4 | C1-C2-C3-C4 121°; C2-C3-C4-O5 -67°; C3-C4-O5-C6 179°; C4-O5-C6-C7 174°; O5-C6-C7-C8 -66° | 0.79 |
| 5 | C1-C2-C3-C4 -3°; C2-C3-C4-O5 71°; C3-C4-O5-C6 -177°; C4-O5-C6-C7 -178°; O5-C6-C7-C8 -179° | 0.89 |

### C=C[C@@H](N/C=C/N(C)C)NC(C)=O

| conformer | shape | ΔE (kcal/mol) |
| --- | --- | --- |
| 1 | C1-C2-C3-N4 14°; C2-C3-N4-C5 75°; C3-N4-C5-C6 115°; C5-C6-N7-C8 -4°; C2-C3-N10-C11 174° | 0.00 |
| 2 | C1-C2-C3-N4 124°; C2-C3-N4-C5 -163°; C3-N4-C5-C6 -2°; C5-C6-N7-C8 137°; C2-C3-N10-C11 115° | 0.92 |
| 3 | C1-C2-C3-N4 12°; C2-C3-N4-C5 -175°; C3-N4-C5-C6 17°; C5-C6-N7-C8 8°; C2-C3-N10-C11 118° | 1.05 |
| 4 | C1-C2-C3-N4 117°; C2-C3-N4-C5 -179°; C3-N4-C5-C6 -117°; C5-C6-N7-C8 137°; C2-C3-N10-C11 -74°; hydrogen bond N4-H···O13 2.27 Å | 1.53 |
| 5 | C1-C2-C3-N4 133°; C2-C3-N4-C5 -164°; C3-N4-C5-C6 136°; C5-C6-N7-C8 -3°; C2-C3-N10-C11 89° | 2.50 |

### FC(F)(F)O[C@@H]1CS[C@@H]2CCO[C@@H]2C1

| conformer | shape | ΔE (kcal/mol) |
| --- | --- | --- |
| 1 | F1-C2-O5-C6 56°; C2-O5-C6-C7 -104°; O5 on C6 equatorial; C10 on C9 axial; O12 on C13 equatorial | 0.00 |
| 2 | F1-C2-O5-C6 180°; C2-O5-C6-C7 -118°; O5 on C6 equatorial; C10 on C9 axial; O12 on C13 equatorial | 0.12 |
| 3 | F1-C2-O5-C6 40°; C2-O5-C6-C7 -171°; O5 on C6 equatorial; C10 on C9 axial; O12 on C13 equatorial | 1.34 |
| 4 | F1-C2-O5-C6 62°; C2-O5-C6-C7 -134° | 1.79 |
| 5 | F1-C2-O5-C6 176°; C2-O5-C6-C7 -100° | 1.86 |

### O=C(N[C@@H]1CCCCCN1)c1cc[nH]c1

| conformer | shape | ΔE (kcal/mol) |
| --- | --- | --- |
| 1 | O1-C2-N3-C4 -2°; C2-N3-C4-C5 -78°; O1-C2-C11-C12 -177° | 0.00 |
| 2 | O1-C2-N3-C4 -4°; C2-N3-C4-C5 -82°; O1-C2-C11-C12 -172° | 1.38 |
| 3 | O1-C2-N3-C4 9°; C2-N3-C4-C5 -77°; O1-C2-C11-C12 -13° | 1.54 |
| 4 | O1-C2-N3-C4 -6°; C2-N3-C4-C5 -85°; O1-C2-C11-C12 15° | 2.43 |
| 5 | O1-C2-N3-C4 10°; C2-N3-C4-C5 -70°; O1-C2-C11-C12 174° | 3.07 |

### CC(=O)NC(=N)C[S@@](C)=O

| conformer | shape | ΔE (kcal/mol) |
| --- | --- | --- |
| 1 | C1-C2-N4-C5 -177°; C2-N4-C5-N6 0°; N4-C5-C7-S8 -54°; C5-C7-S8-C9 -52°; hydrogen bond N4-H···O10 1.93 Å; hydrogen bond N6-H···O3 2.03 Å | 0.00 |
| 2 | C1-C2-N4-C5 177°; C2-N4-C5-N6 0°; N4-C5-C7-S8 54°; C5-C7-S8-C9 -178°; hydrogen bond N4-H···O10 1.98 Å; hydrogen bond N6-H···O3 2.04 Å | 1.54 |
| 3 | C1-C2-N4-C5 177°; C2-N4-C5-N6 179°; N4-C5-C7-S8 -72°; C5-C7-S8-C9 158° | 4.81 |
| 4 | C1-C2-N4-C5 175°; C2-N4-C5-N6 2°; N4-C5-C7-S8 80°; C5-C7-S8-C9 78°; hydrogen bond N6-H···O3 2.03 Å | 5.57 |
| 5 | C1-C2-N4-C5 -180°; C2-N4-C5-N6 2°; N4-C5-C7-S8 84°; C5-C7-S8-C9 79°; hydrogen bond N6-H···O3 2.02 Å | 5.61 |